## Reaction energies, computed (gas phase, 298.15 K, machine-learned potential, ±0.03 eV)

reaction: type | heat of reaction (eV)
C=CC=CC=CC#CC + hydrogen bromide (Br) → C=CC(Br)CC=CC#CC: addition of hydrogen bromide to the C=C bond | -0.337
C=CC=CC=CC#CC + water (O) → C=CC=CCC(O)C#CC: addition of water to the C=C bond | -0.034
C=CC=CC=CC#CC + hydrogen chloride (Cl) → CC#CC=CC=CCCCl: addition of hydrogen chloride to the C=C bond | -0.416
C=CC=CC=CC#CC + hydrogen chloride (Cl) → C=CC=CC(Cl)CC#CC: addition of hydrogen chloride to the C=C bond | -0.291
O=C(O)c1csc(-c2ccccc2)n1 + methanol (CO) → COC(=O)c1csc(-c2ccccc2)n1 + water (O): esterification with methanol | -0.167
O=C(O)c1csc(-c2ccccc2)n1 + chlorine (ClCl) → O=C(O)c1csc(-c2cccc(Cl)c2)n1 + hydrogen chloride (Cl): chlorination of the aromatic ring | -1.242
O=C(O)c1csc(-c2ccccc2)n1 + methane (C) → Cc1csc(-c2ccccc2)n1 + formic acid (O=CO): exchange of groups with methane | 0.317
O=C(O)c1csc(-c2ccccc2)n1 + nitric acid (O[N+](=O)[O-]) → O=C(O)c1csc(-c2ccccc2[N+](=O)[O-])n1 + water (O): nitration of the aromatic ring with nitric acid | -1.015
O=C(NCCO)NCC1CC1 + methane (C) → ethanol (CCO) + CNC(=O)NCC1CC1: exchange of groups with methane | 0.238
O=C(NCCO)NCC1CC1 + water (O) → aminomethylcyclopropane (NCC1CC1) + O=C(O)NCCO: hydrolysis of the C(=O)-N bond | 0.143
O=C(NCCO)NCC1CC1 + water (O) → ethanolamine (NCCO) + O=C(O)NCC1CC1: hydrolysis of the C(=O)-N bond | 0.097
O=C(NCCO)NCC1CC1 + hydrogen ([H][H]) → CC(C)CNC(=O)NCCO: opening of the three-membered ring with hydrogen | -1.651